Conformers, calculated (isolated molecules, atoms numbered as in the SMILES, hydrogens last, machine-learned potential, ±0.1 kcal/mol)

C[C@@H]1CCC[C@H]2[C@@H](C#N)[C@@H](OCc3cc(CN)nnn3)C[C@H]21:

| conformer | shape | energy above the lowest (kcal/mol) |
| --- | --- | --- |
| 1 | C7-C10-O11-C12 -173°; C10-O11-C12-C13 -174°; O11-C12-C13-C14 10°; C14-C15-C16-N17 136°; C15-C16-N17-H41 -63°; C1 on C2 equatorial; C7 on C6 axial; C21 on C22 equatorial | 0.00 |
| 2 | C7-C10-O11-C12 -60°; C10-O11-C12-C13 -63°; O11-C12-C13-C14 -73°; C14-C15-C16-N17 -16°; C15-C16-N17-H41 161°; C1 on C2 equatorial; C7 on C6 axial; C21 on C22 equatorial | 0.02 |
| 3 | C7-C10-O11-C12 -173°; C10-O11-C12-C13 179°; O11-C12-C13-C14 1°; C14-C15-C16-N17 4°; C15-C16-N17-H41 74°; C1 on C2 equatorial; C7 on C6 axial; C21 on C22 equatorial | 0.04 |
| 4 | C7-C10-O11-C12 -165°; C10-O11-C12-C13 152°; O11-C12-C13-C14 -18°; C14-C15-C16-N17 6°; C15-C16-N17-H41 -60° | 0.38 |
| 5 | C7-C10-O11-C12 -74°; C10-O11-C12-C13 160°; O11-C12-C13-C14 -30°; C14-C15-C16-N17 123°; C15-C16-N17-H41 -62° | 0.96 |

C[C@@H]1CCC[C@@H]2[C@@H](CN)[C@H](O)[C@H](C)CN(C#CN)[C@@H]2O1:

| conformer | shape | energy above the lowest (kcal/mol) |
| --- | --- | --- |
| 1 | C6-C7-C8-N9 -160°; C7-C8-N9-H35 57°; C7-C10-O11-H38 -49°; hydrogen bond O11-H···O20 1.85 Å | 0.00 |
| 2 | C6-C7-C8-N9 -152°; C7-C8-N9-H35 -59°; C7-C10-O11-H38 -48°; hydrogen bond O11-H···O20 1.86 Å | 0.53 |
| 3 | C6-C7-C8-N9 70°; C7-C8-N9-H35 -73°; C7-C10-O11-H38 -50°; hydrogen bond O11-H···O20 1.91 Å | 1.09 |
| 4 | C6-C7-C8-N9 -164°; C7-C8-N9-H35 -175°; C7-C10-O11-H38 -49°; hydrogen bond O11-H···O20 1.86 Å | 1.45 |

C[C@@H]1CCC[C@@H]2[C@H](CN)[C@H](O)[C@@H](C)CN(C#CN)[C@@H]2O1:

| conformer | shape | energy above the lowest (kcal/mol) |
| --- | --- | --- |
| 1 | C6-C7-C8-N9 -173°; C7-C8-N9-H35 -60°; C7-C10-O11-H38 70°; hydrogen bond O11-H···N9 2.23 Å | 0.00 |
| 2 | C6-C7-C8-N9 59°; C7-C8-N9-H35 -61°; C7-C10-O11-H38 -64°; hydrogen bond O11-H···O20 1.91 Å | 1.32 |
| 3 | C6-C7-C8-N9 176°; C7-C8-N9-H35 67°; C7-C10-O11-H38 -62° | 2.40 |
| 4 | C6-C7-C8-N9 175°; C7-C8-N9-H35 67°; C7-C10-O11-H38 178° | 2.49 |

C[C@@H]1CCC[C@@H]2[C@H](CN)[C@H](O)[C@@H](C)CN(C#CN)[C@H]2O1:

| conformer | shape | energy above the lowest (kcal/mol) |
| --- | --- | --- |
| 1 | C6-C7-C8-N9 165°; C7-C8-N9-H35 171°; C7-C10-O11-H38 -41°; hydrogen bond O11-H···N9 1.93 Å | 0.00 |
| 2 | C6-C7-C8-N9 62°; C7-C8-N9-H35 64°; C7-C10-O11-H38 -75° | 4.76 |
| 3 | C6-C7-C8-N9 -37°; C7-C8-N9-H35 -179°; C7-C10-O11-H38 54° | 6.42 |
| 4 | C6-C7-C8-N9 66°; C7-C8-N9-H35 -70°; C7-C10-O11-H38 -76° | 6.47 |
| 5 | C6-C7-C8-N9 -85°; C7-C8-N9-H35 62°; C7-C10-O11-H38 58°; hydrogen bond N9-H···N15 2.26 Å | 7.74 |

C[C@@H]1CCC[C@@H]2[C@@H]1CC[C@@H]2NN:

| conformer | shape | energy above the lowest (kcal/mol) |
| --- | --- | --- |
| 1 | C9-C10-N11-N12 157°; C10-N11-N12-H31 86°; C1 on C2 axial; C10 on C6 equatorial; C8 on C7 equatorial | 0.00 |
| 2 | C9-C10-N11-N12 161°; C10-N11-N12-H31 -86°; C1 on C2 axial; C10 on C6 equatorial; C8 on C7 equatorial | 1.23 |
| 3 | C9-C10-N11-N12 62°; C10-N11-N12-H31 85°; C1 on C2 axial; C10 on C6 equatorial; C8 on C7 equatorial | 1.33 |
| 4 | C9-C10-N11-N12 -59°; C10-N11-N12-H31 -90°; C1 on C2 axial; C10 on C6 equatorial; C8 on C7 equatorial | 2.12 |
| 5 | C9-C10-N11-N12 -64°; C10-N11-N12-H31 90°; C1 on C2 axial; C10 on C6 equatorial; C8 on C7 equatorial | 2.52 |

C[C@@H]1CCC[C@@H]2[C@@H]1CC[C@H]2NN:

| conformer | shape | energy above the lowest (kcal/mol) |
| --- | --- | --- |
| 1 | C9-C10-N11-N12 -74°; C10-N11-N12-H31 85°; C1 on C2 axial; C10 on C6 equatorial; C8 on C7 equatorial | 0.00 |
| 2 | C9-C10-N11-N12 -72°; C10-N11-N12-H31 160°; C1 on C2 axial; C10 on C6 equatorial; C8 on C7 equatorial | 0.91 |
| 3 | C9-C10-N11-N12 53°; C10-N11-N12-H31 88°; C1 on C2 axial; C10 on C6 equatorial; C8 on C7 equatorial | 0.96 |
| 4 | C9-C10-N11-N12 51°; C10-N11-N12-H31 151°; C1 on C2 axial; C10 on C6 equatorial; C8 on C7 equatorial | 1.17 |
| 5 | C9-C10-N11-N12 -169°; C10-N11-N12-H31 90°; C1 on C2 axial; C10 on C6 equatorial; C8 on C7 equatorial | 1.79 |